Distorted molecules, calculated positions (Å) and forces (eV/Å, ±0.009). Atoms in the order of the SMILES, hydrogens last

**C#CC[C@](O)(C#N)CCC#N**

Energy above the relaxed shape: 1.626 eV

| atom | x (Å) | y (Å) | z (Å) | Fx (eV/Å) | Fy (eV/Å) | Fz (eV/Å) |
| --- | --- | --- | --- | --- | --- | --- |
| C1 | 0.628 | 0.847 | -3.555 | 0.722 | 0.373 | -1.658 |
| C2 | -0.137 | 0.565 | -2.656 | 1.816 | 0.313 | -2.118 |
| C3 | -0.821 | 0.170 | -1.490 | -0.086 | 1.149 | 1.772 |
| C4 | 0.218 | 0.055 | -0.281 | -2.786 | 0.471 | 0.029 |
| O5 | 0.950 | 1.248 | -0.141 | -0.743 | -1.035 | 1.888 |
| C6 | 0.997 | -1.170 | -0.456 | -9.515 | 14.033 | 2.129 |
| N7 | 1.633 | -1.992 | -0.606 | 10.341 | -13.859 | -2.402 |
| C8 | -0.684 | -0.145 | 0.992 | 2.703 | -2.935 | -0.547 |
| C9 | 0.196 | -0.302 | 2.224 | -1.028 | 1.573 | 1.108 |
| C10 | -0.554 | -0.519 | 3.480 | 0.670 | 1.065 | -2.074 |
| N11 | -1.229 | -0.623 | 4.394 | -0.993 | -0.353 | 1.619 |
| H12 | 1.239 | 1.077 | -4.488 | -1.282 | -0.435 | 2.049 |
| H13 | -1.548 | 1.012 | -1.274 | 0.472 | -1.327 | 0.249 |
| H14 | -1.271 | -0.797 | -1.634 | -0.601 | -0.221 | 0.082 |
| H15 | 1.369 | 1.495 | -0.938 | 0.603 | 0.126 | -1.570 |
| H16 | -1.249 | 0.672 | 1.141 | -2.188 | 2.878 | 0.132 |
| H17 | -1.314 | -1.046 | 0.861 | 0.296 | 0.536 | -0.067 |
| H18 | 0.859 | 0.566 | 2.320 | -0.257 | -0.158 | 0.128 |
| H19 | 0.784 | -1.137 | 2.210 | 1.856 | -2.195 | -0.750 |

**CP(C)(=O)C[C@H](O)CCN**

Energy above the relaxed shape: 0.253 eV

| atom | x (Å) | y (Å) | z (Å) | Fx (eV/Å) | Fy (eV/Å) | Fz (eV/Å) |
| --- | --- | --- | --- | --- | --- | --- |
| C1 | 1.763 | 0.747 | -2.847 | -0.134 | 1.111 | 0.733 |
| P2 | 0.385 | 0.408 | -1.696 | 1.148 | -1.526 | -0.731 |
| C3 | -0.429 | -1.010 | -2.496 | -0.124 | 0.352 | 1.088 |
| O4 | -0.486 | 1.554 | -1.443 | -0.615 | 0.842 | 0.205 |
| C5 | 1.273 | -0.278 | -0.245 | 0.600 | 0.854 | -0.895 |
| C6 | 0.422 | -0.548 | 0.945 | 0.207 | 0.340 | 2.025 |
| O7 | -0.607 | -1.415 | 0.569 | -0.602 | -0.350 | -0.058 |
| C8 | -0.109 | 0.751 | 1.599 | -0.329 | 0.133 | -1.308 |
| C9 | -0.890 | 0.531 | 2.851 | -1.288 | -1.836 | 0.336 |
| N10 | -2.195 | -0.222 | 2.512 | 1.873 | -0.373 | 1.737 |
| H11 | 2.394 | -0.115 | -3.002 | 0.197 | -0.200 | 0.013 |
| H12 | 2.347 | 1.612 | -2.458 | -0.258 | -0.709 | -0.180 |
| H13 | 1.338 | 1.073 | -3.787 | -0.128 | -0.052 | -0.278 |
| H14 | -0.867 | -0.688 | -3.413 | -0.231 | 0.293 | -0.766 |
| H15 | 0.249 | -1.829 | -2.669 | 0.298 | -0.220 | -0.053 |
| H16 | -1.222 | -1.342 | -1.830 | 0.034 | -0.064 | 0.006 |
| H17 | 1.749 | -1.195 | -0.583 | 0.088 | -0.129 | -0.040 |
| H18 | 2.081 | 0.449 | -0.003 | -0.455 | -0.430 | -0.054 |
| H19 | 1.078 | -1.034 | 1.726 | -0.484 | 0.206 | -0.527 |
| H20 | -1.345 | -1.305 | 1.205 | 0.333 | 0.037 | -0.092 |
| H21 | -0.745 | 1.278 | 0.843 | 0.574 | -0.253 | 0.552 |
| H22 | 0.734 | 1.390 | 1.839 | 0.209 | 0.161 | -0.109 |
| H23 | -0.331 | -0.125 | 3.548 | -0.267 | 0.267 | -0.307 |
| H24 | -1.096 | 1.451 | 3.373 | -0.077 | 0.433 | 0.094 |
| H25 | -2.770 | 0.381 | 1.983 | -0.850 | 0.759 | -0.467 |
| H26 | -2.670 | -0.480 | 3.394 | 0.278 | 0.355 | -0.920 |

**CC(=O)N[C@H](Cc1ccco1)OC(C)=O**

Energy above the relaxed shape: 0.755 eV

| atom | x (Å) | y (Å) | z (Å) | Fx (eV/Å) | Fy (eV/Å) | Fz (eV/Å) |
| --- | --- | --- | --- | --- | --- | --- |
| C1 | -1.313 | -3.559 | 0.318 | 0.652 | -3.669 | -4.018 |
| C2 | -0.223 | -2.759 | -0.329 | -0.160 | 0.950 | 0.223 |
| O3 | 0.425 | -3.075 | -1.319 | -0.626 | 0.067 | 1.051 |
| N4 | -0.045 | -1.551 | 0.328 | 2.252 | -0.532 | -2.610 |
| C5 | 0.917 | -0.639 | -0.232 | -0.060 | 0.638 | 0.758 |
| C6 | 1.420 | 0.336 | 0.870 | 1.390 | 0.619 | -0.320 |
| C7 | 0.380 | 1.231 | 1.453 | -0.440 | -0.804 | -0.024 |
| C8 | 0.107 | 2.552 | 1.359 | 2.043 | 0.715 | -0.831 |
| C9 | -1.031 | 2.815 | 2.115 | -2.706 | -0.260 | 1.655 |
| C10 | -1.489 | 1.603 | 2.619 | 4.396 | 1.564 | -2.945 |
| O11 | -0.581 | 0.617 | 2.214 | -0.751 | 0.537 | 0.171 |
| O12 | 0.249 | 0.137 | -1.289 | -0.008 | -0.776 | 1.256 |
| C13 | 1.068 | 0.729 | -2.153 | -1.142 | -0.382 | -0.918 |
| C14 | 0.272 | 1.317 | -3.267 | -0.429 | 1.799 | 0.711 |
| O15 | 2.254 | 0.699 | -2.088 | 1.570 | 0.167 | 0.258 |
| H16 | -1.812 | -3.139 | 1.096 | -1.087 | 1.319 | 2.318 |
| H17 | -0.883 | -4.575 | 0.566 | -0.510 | 1.143 | 0.022 |
| H18 | -2.072 | -3.799 | -0.511 | 1.005 | 0.402 | 1.164 |
| H19 | -0.638 | -1.221 | 1.026 | -1.059 | 0.360 | 1.129 |
| H20 | 1.762 | -1.188 | -0.689 | -0.633 | 0.278 | 0.290 |
| H21 | 1.911 | -0.229 | 1.701 | -0.389 | 0.183 | -0.758 |
| H22 | 2.224 | 1.000 | 0.409 | -1.057 | -0.909 | 0.546 |
| H23 | 0.786 | 3.266 | 0.867 | -0.684 | -0.425 | 0.253 |
| H24 | -1.559 | 3.765 | 2.324 | 0.654 | -0.725 | -0.386 |
| H25 | -2.268 | 1.280 | 3.158 | -2.553 | -0.943 | 1.862 |
| H26 | -0.254 | 0.575 | -3.807 | -0.380 | -0.910 | -0.473 |
| H27 | -0.505 | 1.994 | -2.841 | 0.547 | -0.434 | -0.275 |
| H28 | 0.905 | 1.888 | -3.928 | 0.166 | 0.027 | -0.107 |

**COc1ccc(/C=C\[C@H]2C[C@H]2OC(C)=O)cc1**

Energy above the relaxed shape: 0.987 eV

| atom | x (Å) | y (Å) | z (Å) | Fx (eV/Å) | Fy (eV/Å) | Fz (eV/Å) |
| --- | --- | --- | --- | --- | --- | --- |
| C1 | 5.249 | 0.687 | -1.941 | 2.025 | -2.318 | -1.080 |
| O2 | 4.384 | 1.057 | -0.973 | -1.971 | 0.791 | 1.511 |
| C3 | 3.126 | 0.462 | -0.972 | 1.732 | -1.655 | -2.326 |
| C4 | 2.802 | -0.635 | -1.880 | 0.001 | 1.113 | 1.318 |
| C5 | 1.566 | -1.264 | -1.738 | -0.059 | 1.455 | 0.613 |
| C6 | 0.588 | -0.802 | -0.799 | 1.789 | -0.378 | -0.628 |
| C7 | -0.715 | -1.444 | -0.703 | -1.611 | 3.258 | 0.535 |
| C8 | -1.903 | -0.764 | -0.498 | -0.106 | -1.862 | -0.808 |
| C9 | -2.099 | 0.709 | -0.427 | 0.934 | 0.339 | 0.348 |
| C10 | -3.513 | 1.255 | -0.536 | 0.187 | -1.881 | 1.353 |
| C11 | -2.821 | 1.261 | 0.805 | -0.149 | 0.269 | -0.576 |
| O12 | -3.316 | 0.367 | 1.783 | 0.961 | 0.304 | 0.292 |
| C13 | -2.360 | 0.024 | 2.737 | -4.560 | -3.260 | -0.556 |
| C14 | -2.950 | -1.122 | 3.594 | 1.860 | 1.258 | 0.433 |
| O15 | -1.266 | 0.391 | 2.782 | 3.403 | 1.861 | 0.004 |
| C16 | 1.010 | 0.212 | 0.042 | -1.326 | 1.174 | 1.220 |
| C17 | 2.234 | 0.883 | -0.046 | -0.871 | -0.686 | 0.341 |
| H18 | 5.518 | -0.414 | -1.848 | -0.135 | 1.119 | -0.138 |
| H19 | 4.881 | 0.836 | -2.926 | -0.766 | 0.046 | -1.045 |
| H20 | 6.182 | 1.252 | -1.949 | -0.164 | 0.167 | 0.797 |
| H21 | 3.514 | -0.965 | -2.636 | -0.298 | 0.090 | 0.314 |
| H22 | 1.320 | -2.024 | -2.426 | -0.288 | -0.890 | -0.568 |
| H23 | -0.710 | -2.464 | -0.853 | -0.334 | -2.048 | -0.273 |
| H24 | -2.862 | -1.398 | -0.527 | 1.546 | 1.037 | 0.243 |
| H25 | -1.229 | 1.339 | -0.774 | -1.196 | -0.779 | 0.316 |
| H26 | -3.703 | 2.164 | -0.997 | -0.139 | 1.466 | -0.779 |
| H27 | -4.309 | 0.507 | -0.652 | 0.450 | 0.313 | 0.064 |
| H28 | -2.474 | 2.201 | 1.232 | -0.056 | -0.241 | -0.245 |
| H29 | -2.276 | -1.209 | 4.457 | -0.407 | 0.128 | -0.045 |
| H30 | -2.845 | -2.064 | 3.084 | -0.379 | -0.152 | -0.534 |
| H31 | -3.940 | -0.880 | 3.899 | -0.749 | -0.177 | 0.094 |
| H32 | 0.291 | 0.544 | 0.824 | 0.686 | -0.266 | -0.536 |
| H33 | 2.521 | 1.640 | 0.647 | -0.015 | 0.404 | 0.338 |

**CC#CC#CC**

Energy above the relaxed shape: 0.557 eV

| atom | x (Å) | y (Å) | z (Å) | Fx (eV/Å) | Fy (eV/Å) | Fz (eV/Å) |
| --- | --- | --- | --- | --- | --- | --- |
| C1 | 0.541 | 3.264 | -0.550 | 0.007 | -0.007 | -0.007 |
| C2 | 0.309 | 1.845 | -0.312 | 0.003 | 0.035 | -0.007 |
| C3 | 0.116 | 0.667 | -0.115 | 0.020 | -0.026 | 0.063 |
| C4 | -0.105 | -0.669 | 0.110 | 0.014 | 0.018 | 0.026 |
| C5 | -0.302 | -1.847 | 0.309 | -0.518 | -1.307 | -0.506 |
| C6 | -0.598 | -3.319 | 0.446 | 3.968 | 3.921 | 7.587 |
| H7 | 1.577 | 3.523 | -0.339 | -0.004 | 0.003 | -0.002 |
| H8 | 0.329 | 3.518 | -1.587 | 0.001 | 0.001 | 0.005 |
| H9 | -0.100 | 3.869 | 0.088 | -0.003 | 0.004 | 0.002 |
| H10 | -1.210 | -3.398 | 1.400 | 0.321 | -0.193 | -1.372 |
| H11 | -1.000 | -3.728 | -0.320 | -2.613 | -2.621 | -5.007 |
| H12 | 0.390 | -3.781 | 0.764 | -1.198 | 0.174 | -0.782 |

**CC(=O)O[C@H]1C=C1C**

Energy above the relaxed shape: 3.271 eV

| atom | x (Å) | y (Å) | z (Å) | Fx (eV/Å) | Fy (eV/Å) | Fz (eV/Å) |
| --- | --- | --- | --- | --- | --- | --- |
| C1 | -0.547 | 0.145 | -2.884 | -0.501 | -3.382 | 3.031 |
| C2 | -0.055 | -0.338 | -1.377 | -0.109 | 15.563 | -9.636 |
| O3 | -0.096 | -1.346 | -1.047 | -0.823 | -18.084 | 6.312 |
| O4 | 0.441 | 0.691 | -0.758 | 2.207 | 1.518 | 1.616 |
| C5 | 1.200 | 0.313 | 0.557 | -7.938 | 3.450 | -0.458 |
| C6 | 0.799 | 1.250 | 1.589 | 0.771 | -0.616 | 0.901 |
| C7 | 0.252 | -0.008 | 1.593 | 1.099 | 4.971 | 2.218 |
| C8 | -0.707 | -0.810 | 2.320 | -2.405 | -1.524 | -1.896 |
| H9 | 0.267 | 0.318 | -3.462 | 2.632 | 1.116 | -1.360 |
| H10 | -1.067 | 0.984 | -2.603 | -1.595 | 2.002 | -0.456 |
| H11 | -1.056 | -0.675 | -3.426 | -0.394 | 0.605 | 0.839 |
| H12 | 2.020 | -0.118 | 0.362 | 6.131 | -3.061 | -1.610 |
| H13 | 1.152 | 2.288 | 1.979 | -1.166 | -2.281 | -0.673 |
| H14 | -1.591 | -0.929 | 1.578 | 1.177 | -0.022 | 0.933 |
| H15 | -1.249 | -0.410 | 3.231 | 1.609 | -0.484 | -0.805 |
| H16 | -0.254 | -1.819 | 2.293 | -0.696 | 0.228 | 1.044 |